Relaxed molecules, calculated positions (Å). Atoms in the order of the SMILES, hydrogens last

## CC(=O)O/C(CCO)=N/O

Double bonds: C2=O3, C5=N9

Angles: C1–C2–O3 126°, C1–C2–O4 111°, O3–C2–O4 123°, C2–O4–C5 117°, O4–C5–C6 118°, O4–C5–N9 114°, C6–C5–N9 128°, C5–C6–C7 113°, C6–C7–O8 113°, C5–N9–O10 110°

atom x y z
C1 -2.160 -1.709 1.539
C2 -1.338 -0.980 0.526
O3 -1.749 -0.454 -0.474
O4 -0.028 -0.981 0.884
C5 0.872 -0.427 -0.018
C6 1.315 0.979 0.204
C7 0.655 1.979 -0.750
O8 -0.705 2.205 -0.458
N9 1.271 -1.239 -0.911
O10 2.219 -0.623 -1.738
H11 -3.209 -1.617 1.284
H12 -1.969 -1.303 2.529
H13 -1.865 -2.757 1.546
H14 2.394 1.012 0.049
H15 1.092 1.261 1.232
H16 0.793 1.643 -1.780
H17 1.156 2.939 -0.637
H18 -1.195 1.408 -0.689
H19 2.452 -1.334 -2.338

## C(=C/c1ccncc1)/OCC1CCC1

Double bond: C1=C2
Aromatic bonds: C3:C4, C3:C8, C4:C5, C5:N6, N6:C7, C7:C8

Angles: C2–C1–O9 124°, C1–C2–C3 128°, C2–C3–C4 119°, C2–C3–C8 125°, C4–C3–C8 116°, C3–C4–C5 120°, C4–C5–N6 124°, C5–N6–C7 116°, N6–C7–C8 125°, C3–C8–C7 119°, C1–O9–C10 115°, O9–C10–C11 108°, C10–C11–C12 119°, C10–C11–C14 119°, C12–C11–C14 88°, C11–C12–C13 88°, C12–C13–C14 89°, C11–C14–C13 88°

atom x y z
C1 -1.322 1.612 -0.311
C2 -0.468 2.214 -1.152
C3 0.841 1.753 -1.597
C4 1.568 2.546 -2.493
C5 2.814 2.127 -2.932
N6 3.395 0.985 -2.550
C7 2.701 0.232 -1.693
C8 1.447 0.558 -1.193
O9 -1.079 0.426 0.284
C10 -2.137 -0.056 1.113
C11 -1.691 -1.342 1.754
C12 -1.146 -2.483 0.865
C13 -0.117 -2.789 1.977
C14 -0.357 -1.369 2.535
H15 -2.272 2.076 -0.069
H16 -0.803 3.164 -1.547
H17 1.160 3.483 -2.845
H18 3.378 2.738 -3.627
H19 3.176 -0.691 -1.385
H20 0.954 -0.106 -0.504
H21 -3.028 -0.216 0.499
H22 -2.366 0.695 1.875
H23 -2.504 -1.710 2.383
H24 -1.836 -3.270 0.572
H25 -0.661 -2.079 -0.023
H26 -0.489 -3.551 2.660
H27 0.894 -3.049 1.673
H28 0.348 -0.654 2.113
H29 -0.399 -1.242 3.614

## CC(=O)OCC(=O)OCCCO

Double bonds: C2=O3, C6=O7

Angles: C1–C2–O3 126°, C1–C2–O4 111°, O3–C2–O4 123°, C2–O4–C5 114°, O4–C5–C6 111°, C5–C6–O7 125°, C5–C6–O8 110°, O7–C6–O8 126°, C6–O8–C9 117°, O8–C9–C10 111°, C9–C10–C11 114°, C10–C11–O12 113°

atom x y z
C1 -4.052 0.774 -1.002
C2 -2.830 1.181 -0.242
O3 -2.234 2.218 -0.354
O4 -2.450 0.205 0.619
C5 -1.233 0.470 1.286
C6 -0.056 0.327 0.346
O7 -0.134 -0.060 -0.792
O8 1.064 0.672 0.977
C9 2.293 0.627 0.214
C10 3.022 -0.683 0.417
C11 2.286 -1.896 -0.132
O12 2.039 -1.797 -1.519
H13 -4.447 1.631 -1.535
H14 -3.775 -0.004 -1.711
H15 -4.798 0.363 -0.326
H16 -1.146 -0.270 2.078
H17 -1.220 1.469 1.716
H18 2.060 0.797 -0.834
H19 2.877 1.460 0.593
H20 3.985 -0.597 -0.090
H21 3.218 -0.826 1.482
H22 2.902 -2.782 0.016
H23 1.353 -2.056 0.417
H24 1.271 -1.225 -1.624